Calculated enthalpies of isomers of C11H12BN7O3 (isolated molecules, 298.15 K, from a machine-learned potential, ±0.3 kcal/mol)

isomer: relative enthalpy (kcal/mol)
N[C@@H]1CC[C@@H](B(O)O)c2nnc(C(=O)c3ncncn3)nc21: 0.0
N[C@@H]1CC[C@H](B(O)O)c2nnc(C(=O)c3ncncn3)nc21: 1.2